Computed electron affinities of radicals (gas phase, 298.15 K, machine-learned potential, ±2 kJ/mol)

radical               anion                  electron affinity (kJ/mol)
C=CCOC([O])C=C        C=CCOC([O-])C=C        253
C=CCOCC=CC[NH]        C=CCOCC=CC[NH-]        117
C=CCOCC=C[O]          C=CCOCC=C[O-]          212
C=CCOCC=C[S]          C=CCOCC=C[S-]          229
[C]#CCC(C=C)S(C)=O    [C-]#CCC(C=C)S(C)=O    322
C#CC[C](C=C)S(C)=O    C#CC[C-](C=C)S(C)=O    175
C#CCC(C=C)S([CH2])=O  C#CCC(C=C)S([CH2-])=O  191
C=C[C](Br)S(C)=O      C=C[C-](Br)S(C)=O      193
[CH2]S(=O)C(Br)C=C    C=CC(Br)S([CH2-])=O    205
C=C[C](C#CC)S(C)=O    C=C[C-](C#CC)S(C)=O    173